Tautomeric equilibria, calculated (gas phase, 298.15 K, ±1.7 kJ/mol):

tautomer A	tautomer B	ΔH (A to B) (kJ/mol)	ΔG (A to B) (kJ/mol)
CCC(N)CC(N)=O	CCC(N)CC(=N)O	57	57
CCC(N)CC(N)=O	CCC(N)C=C(N)O	86	85
CCC(N)CNC(C)=O	CCC(N)CN=C(C)O	50	55
CCC(N)CNC(C)=O	C=C(O)NCC(N)CC	104	110
CCC(N)COC(C)=O	C=C(O)OCC(N)CC	110	114
CCC(N)C[N+](=O)[O-]	CCC(N)C=[N+]([O-])O	51	50
CCCC(N)CC(=O)O	CCCC(N)C=C(O)O	85	85
CCCC(N)CC(N)=O	CCCC(N)CC(=N)O	48	48
CCCC(N)CC(N)=O	CCCC(N)C=C(N)O	86	86
CN(C)CC(N)CC=O	CN(C)CC(N)C=CO	27	30
COCC(N)CC(N)=O	COCC(N)CC(=N)O	55	57
COCC(N)CC(N)=O	COCC(N)C=C(N)O	88	87